Geometry (calculated, isolated molecules, Å, at the energy minimum)

44
C10H23BF2N4O3Si
O 1.803 1.978 2.942
C 1.763 -0.380 1.203
H -0.944 0.066 2.468
H 0.382 -0.290 -4.629
Si 0.478 0.317 -2.264
H 2.701 -0.025 1.632
H -2.966 1.198 1.978
C -0.554 -2.975 1.373
N -0.273 -0.402 -0.829
H -0.911 2.562 1.448
B 0.773 1.915 2.047
H -1.059 -2.098 -1.110
C -0.010 2.112 -2.481
F -0.021 -3.952 2.142
H 2.647 -0.849 -2.064
C -0.502 0.299 0.418
H 1.732 -2.263 2.269
H -1.628 -3.110 1.289
C 0.864 0.833 0.882
H -1.077 2.212 -2.695
H -3.685 0.716 0.428
H 1.113 -0.898 3.193
H 1.674 2.698 3.564
H 1.334 1.387 0.060
H 0.160 -1.723 -3.626
H -2.583 -1.245 0.502
H 1.991 -0.919 0.286
C -1.035 -0.578 1.582
C -0.102 -0.670 -3.727
C -2.793 0.661 1.045
H 0.214 2.720 -1.604
C 1.136 -1.357 2.201
F -0.022 -3.256 0.096
H -1.841 1.455 -0.621
H 2.743 0.544 -3.139
H 0.530 2.542 -3.327
N -2.463 -0.727 1.366
N -1.620 1.281 0.349
O -1.412 -1.206 -1.212
O -0.252 2.796 2.136
N -0.241 -1.734 1.870
H -1.180 -0.602 -3.859
C 2.338 0.190 -2.188
H 2.800 0.776 -1.396
SMILES: C[Si](C)(C)N(O)[C@@]12NCN[C@H]1N(C(F)F)CC[C@@H]2B(O)O

44
C10H23BF2N4O3Si
N -0.370 -0.667 -0.127
C -0.841 1.661 0.496
H -1.424 -0.895 1.427
H -1.998 -3.159 -0.850
Si -0.097 -1.715 -1.512
H -0.306 -0.322 -3.566
N -1.670 1.790 -0.685
C -0.461 1.390 2.804
H 2.248 -1.188 -2.155
H 1.751 -2.784 -2.730
H -0.192 2.448 2.898
H 2.182 -2.565 -1.035
O -0.668 -1.383 1.076
H 1.405 1.584 -1.317
H -0.341 2.633 0.634
H 1.736 1.771 1.011
B 2.601 -0.195 0.782
H 4.142 -0.369 -0.449
F -3.282 1.427 3.080
H -0.998 -1.931 -3.778
H -1.014 1.614 -2.669
H -3.335 1.970 1.152
N 0.527 1.084 -1.280
O 3.444 0.241 -0.206
C -2.667 1.973 2.006
H -2.101 0.879 -0.831
H -0.330 2.979 -1.766
F -2.435 3.283 2.342
H 1.552 0.901 3.254
H -0.914 1.074 3.740
N -1.479 1.258 1.732
C -0.900 -1.095 -3.082
H 3.543 -1.867 1.239
H -0.496 -3.753 -0.155
C 1.374 0.739 1.109
H -1.904 -0.704 -2.905
C -0.937 -3.313 -1.048
H -0.846 -4.025 -1.870
C 0.803 0.569 2.532
O 2.780 -1.345 1.489
H 0.618 -0.482 2.721
C 0.233 0.643 0.082
C 1.697 -2.089 -1.889
C -0.629 1.932 -1.705
SMILES: C[Si](C)(C)N(O)[C@@]12NCN[C@H]1N(C(F)F)CC[C@H]2B(O)O

32
C12H17NO2
C -2.069 -0.566 1.703
C -3.234 -2.352 1.407
H 2.097 1.794 -2.709
C -0.089 -0.771 -0.112
C 1.781 1.360 -1.759
H 2.069 -1.003 -0.099
H -1.165 -2.522 -0.771
H -0.350 1.630 -1.584
C 1.247 -1.037 -0.821
C 0.093 -0.002 1.202
N -3.964 -1.591 2.185
C -0.839 -2.082 0.172
H -0.159 -2.799 0.643
H 0.515 -0.699 1.937
O -3.198 -0.419 2.386
H 1.976 0.931 0.919
H -0.731 -0.169 -0.758
H -0.492 2.690 0.549
C 0.557 2.134 -1.251
H 2.447 -0.528 -2.506
C 0.513 2.379 0.262
H 1.169 3.224 0.484
H 0.740 -0.234 -2.736
O -1.191 0.427 1.738
H 2.625 1.500 -1.078
C -1.997 -1.756 1.055
C 1.556 -0.132 -2.014
C 0.960 1.238 1.170
H 0.534 3.114 -1.731
H 1.002 1.614 2.194
H 1.230 -2.063 -1.195
H -3.634 -3.310 1.118
SMILES: c1noc2c1C[C@@H]1CCCCCC[C@H]1O2

45
C14H22BN5O3
H 4.099 1.000 -3.654
H -4.126 -0.657 0.293
H -3.845 -1.243 -1.344
C 2.395 0.960 -0.001
H -0.879 -2.779 -1.115
C -1.630 -1.897 0.567
C 3.018 2.268 0.462
H -2.746 -0.024 2.285
H 2.217 -0.263 -1.752
O 3.009 -0.041 0.879
H -3.175 2.906 1.687
C 2.745 0.649 -1.460
H -3.198 0.990 -2.107
N 1.935 -3.061 1.960
H -1.459 -0.684 -1.173
N 1.354 -2.956 0.787
N 1.618 -1.822 0.141
H 2.318 1.451 -2.068
H -0.759 -1.637 1.169
C -2.298 0.873 1.860
H -2.278 2.606 -0.572
C 0.943 0.978 0.204
C -3.512 -0.519 -0.601
H -4.619 1.315 -1.115
H 2.773 2.449 1.505
H 4.809 -0.129 -0.030
C -2.709 1.711 -0.131
H 2.628 3.085 -0.142
C -3.297 1.902 1.287
C -0.258 0.926 0.332
C -1.682 0.667 0.443
C 2.427 -1.236 1.010
O 4.771 0.692 -3.049
N 2.648 -1.971 2.119
H -2.123 -3.602 -0.479
B 4.292 0.463 -1.791
C -2.035 -0.669 -0.241
H -4.346 1.621 1.371
H 4.101 2.227 0.349
H -2.420 -2.181 1.263
N -1.291 -3.081 -0.239
O 5.209 0.043 -0.887
C -3.600 0.928 -1.094
H 0.564 -3.535 0.497
H -1.590 1.281 2.576
SMILES: C[C@@](C#C[C@@]12CC[C@@H]1CC[C@@H]2CN)(CB(O)O)Oc1nn[nH]n1